Bonds broken and formed, computed (isolated molecules, 298.15 K, bond dissociation enthalpies in kJ/mol, from a machine-learned potential, ±2 kJ/mol)

CC(CCC=O)[N+](=O)[O-] + F (hydrogen fluoride) → O=CCF + CC(C)[N+](=O)[O-]: ΔH 68 kJ/mol
  broken: C-C in CC(CCC=O)[N+](=O)[O-] 357, F-H in F (hydrogen fluoride) 570
  formed: C-F in O=CCF 428, C-H in CC(C)[N+](=O)[O-] 431

C=C(C)c1ccon1 + S (hydrogen sulfide) → C=C(C)S + c1cnoc1: ΔH 39 kJ/mol
  broken: C-C in C=C(C)c1ccon1 502, S-H in S (hydrogen sulfide) 380
  formed: C-S in C=C(C)S 353, C-H in c1cnoc1 490

CSc1cc(F)n[nH]1 + CCl (chloromethane) → C (methane) + Fc1cc(SCCl)[nH]n1: ΔH -15 kJ/mol
  broken: H-C in CSc1cc(F)n[nH]1 397, C-Cl in CCl (chloromethane) 350
  formed: H-C in C (methane) 438, C-Cl in Fc1cc(SCCl)[nH]n1 324

NC1=NNCC1 + BrBr (bromine) → NBr + BrC1=NNCC1: ΔH 83 kJ/mol
  broken: N-C in NC1=NNCC1 449, Br-Br in BrBr (bromine) 192
  formed: N-Br in NBr 218, C-Br in BrC1=NNCC1 340

OCCB(O)O + [H][H] (hydrogen) → CB(O)O + CO (methanol): ΔH -24 kJ/mol
  broken: C-C in OCCB(O)O 356, H-H in [H][H] (hydrogen) 435
  formed: C-H in CB(O)O 413, C-H in CO (methanol) 402

CCC1CCCC1CC + OO (hydrogen peroxide) → O (water) + CCC1CCCC1CCO: ΔH -256 kJ/mol
  broken: H-C in CCC1CCCC1CC 424, O-O in OO (hydrogen peroxide) 210
  formed: H-O in O (water) 496, C-O in CCC1CCCC1CCO 394

BrC1CCCCCN1 + Cl (hydrogen chloride) → ClC1CCCCCN1 + Br (hydrogen bromide): ΔH 4 kJ/mol
  broken: C-Br in BrC1CCCCCN1 282, Cl-H in Cl (hydrogen chloride) 431
  formed: C-Cl in ClC1CCCCCN1 344, Br-H in Br (hydrogen bromide) 365